**Enthalpies of isomers (computed, gas phase, 298.15 K, from a machine-learned potential, ±0.009 eV)**

C7H8N2O2:

| isomer | enthalpy above the lowest of these (eV) |
| --- | --- |
| N#CC/C=N/C(=O)C[C@@H]1CO1 | 0.000 |
| N#CC/C=N\C(=O)C[C@@H]1CO1 | 0.008 |

C4H7ClO3:

| isomer | enthalpy above the lowest of these (eV) |
| --- | --- |
| O=C(CCl)CC(O)O | 0.000 |
| O=CC[C@@H](O)[C@@H](O)Cl | 0.242 |
| O=C(CCl)[C@@H](O)CO | 0.331 |
| O=C[C@@H](O)[C@H](O)CCl | 0.358 |
| COCC(=O)OCCl | 0.594 |

C6H11NS2:

| isomer | enthalpy above the lowest of these (eV) |
| --- | --- |
| C=C[C@@H](SC)S/C=C\N | 0.000 |
| C=C[C@@H](SC)S/C=C/N | 0.096 |